# Reaction thermochemistry, calculated (gas phase, 298.15 K, from a machine-learned potential, ±0.03 eV)

| reaction | type | reaction enthalpy (eV) | Gibbs energy of reaction (eV) |
| --- | --- | --- | --- |
| COC(C[N+](=O)[O-])=NCCCO + hydrogen, [H][H] ⇌ COC(C[N+](=O)[O-])NCCCO | hydrogenation of the C=N bond | -0.587 | -0.268 |
| COC(C[N+](=O)[O-])=NCCCO + chlorine, ClCl ⇌ O=[N+]([O-])CC(=NCCCO)OCCl + hydrogen chloride, Cl | chlorination of a saturated carbon | -1.195 | -1.174 |